Acidities, computed (isolated molecules, 298.15 K, ±0.6 kcal/mol):

**O=S(=O)(Nc1ncn[nH]1)c1ccccc1**

ion formed,atom,deprotonation enthalpy (kcal/mol)
O=S(=O)([N-]c1ncn[nH]1)c1ccccc1,N,323.1
O=S(=O)(Nc1ncn[n-]1)c1ccccc1,N,334.8

**O=S(=O)(Nc1ncns1)C1CC2CCCNC2S1**

ion formed,atom,deprotonation enthalpy (kcal/mol)
O=S(=O)([N-]c1ncns1)C1CC2CCCNC2S1,N,319.7
O=S(=O)(Nc1ncns1)[C-]1CC2CCCNC2S1,C,347.4

**O=S(=O)(Nc1ncns1)c1ccccc1**

ion formed,atom,deprotonation enthalpy (kcal/mol)
O=S(=O)([N-]c1ncns1)c1ccccc1,N,319.3

**O=S(=O)(Nc1ncon1)c1cccc(CCn2cccn2)c1**

ion formed,atom,deprotonation enthalpy (kcal/mol)
O=S(=O)([N-]c1ncon1)c1cccc(CCn2cccn2)c1,N,321.0